Electron affinities of radicals (computed, gas phase, 298.15 K, from a machine-learned potential, ±0.5 kcal/mol)

radical	anion	electron affinity (kcal/mol)
CCC([NH])COC(C)=O	CCC([NH-])COC(C)=O	27.6
[CH2]C(=O)OCC(N)CC	[CH2-]C(=O)OCC(N)CC	45.4
CCC([NH])C[N+](=O)[O-]	CCC([NH-])C[N+](=O)[O-]	38.5
CCC([NH])Cc1ccccc1	CCC([NH-])Cc1ccccc1	26.5
CCCC([NH])CC	CCCC([NH-])CC	21.9
CCCC(N)[CH]C(=O)O	CCCC(N)[CH-]C(=O)O	45.0
CCCC(N)CC([O])=O	CCCC(N)CC(=O)[O-]	82.3
CCCC([NH])CC(C)C	CCCC([NH-])CC(C)C	23.8
CCCC([NH])CC(F)(F)F	CCCC([NH-])CC(F)(F)F	30.2
CCCC(N)[CH]C(N)=O	CCCC(N)[CH-]C(N)=O	38.8
CCCC(N)CC([NH])=O	CCCC(N)CC([NH-])=O	70.3
CCCC([NH])CC1CC1	CCCC([NH-])CC1CC1	21.9
CCCC([NH])CCC	CCCC([NH-])CCC	22.5
CCCC([NH])CCc1ccccc1	CCCC([NH-])CCc1ccccc1	27.2